**Isomers of C9H8N2O2 (calculated, gas phase, 298.15 K, ±0.02 eV)**

isomer	enthalpy above the lowest of these (eV)
[N-]=[N+]=CC(=O)COc1ccccc1	0.857
N#CC/C=N\C(=O)Cc1ccco1	0.243
N#CCCC(=O)/N=C\c1ccco1	0.000